**Computed vibrations (gas phase, harmonic)**

C[Si@](CCSc1ncns1)(CC(=O)Cl)c1noc(F)n1, C9H10ClFN4O2S2Si:

Vibrational wavenumbers, cm⁻¹: 18, 31, 37, 51, 52, 59, 64, 75, 91, 112, 123, 157, 169, 181, 192, 224, 235, 254, 272, 297, 363, 380, 406, 414, 448, 466, 491, 535, 556, 618, 631, 648, 669, 680, 688, 719, 740, 741, 748, 767, 776, 795, 826, 867, 875, 884, 898, 922, 985, 1026, 1035, 1064, 1069, 1137, 1154, 1187, 1192, 1201, 1293, 1300, 1305, 1314, 1320, 1379, 1392, 1436, 1451, 1459, 1463, 1475, 1491, 1506, 1659, 1825, 3008, 3034, 3063, 3065, 3073, 3121, 3123, 3132, 3148, 3228
Zero-point energy: 517 kJ/mol
Entropy at 298.15 K (vibrations below 60 cm^-1 counted as 60): 645.4 J/(mol K)
Rotational constants (GHz): 0.372, 0.185, 0.163

ClC[C@H]1C[C@H]1Cl, C4H6Cl2:

Vibrational wavenumbers, cm⁻¹: 67, 173, 237, 311, 394, 498, 679, 750, 816, 843, 895, 964, 1034, 1066, 1095, 1132, 1142, 1220, 1251, 1296, 1329, 1423, 1488, 1493, 3098, 3149, 3157, 3176, 3213, 3244
Zero-point energy: 243 kJ/mol
Entropy at 298.15 K (vibrations below 60 cm^-1 counted as 60): 342.6 J/(mol K)
Rotational constants (GHz): 3.505, 1.513, 1.165

ClC[C@H]1C[C@@H]1Cl, C4H6Cl2:

Vibrational wavenumbers, cm⁻¹: 73, 132, 219, 306, 347, 447, 690, 758, 840, 869, 939, 957, 1015, 1069, 1103, 1110, 1147, 1222, 1249, 1285, 1316, 1424, 1492, 1495, 3085, 3146, 3148, 3190, 3199, 3248
Zero-point energy: 242 kJ/mol
Entropy at 298.15 K (vibrations below 60 cm^-1 counted as 60): 345.9 J/(mol K)
Rotational constants (GHz): 8.861, 0.853, 0.826

C[Si](C)(C)c1cccnc1N, C8H14N2Si:

Vibrational wavenumbers, cm⁻¹: 36, 80, 121, 136, 155, 179, 189, 197, 205, 220, 264, 291, 360, 370, 449, 459, 538, 580, 626, 634, 680, 687, 698, 704, 763, 768, 796, 805, 861, 864, 867, 888, 977, 991, 1040, 1098, 1129, 1164, 1256, 1288, 1292, 1300, 1316, 1340, 1455, 1457, 1458, 1464, 1471, 1477, 1479, 1485, 1614, 1620, 1651, 3027, 3029, 3030, 3104, 3110, 3112, 3113, 3115, 3122, 3172, 3178, 3212, 3570, 3684
Zero-point energy: 544 kJ/mol
Entropy at 298.15 K (vibrations below 60 cm^-1 counted as 60): 467.7 J/(mol K)
Rotational constants (GHz): 1.539, 0.720, 0.581

C#Cc1cccc(NCN)c1, C9H10N2:

Vibrational wavenumbers, cm⁻¹: 59, 83, 128, 147, 217, 230, 316, 364, 391, 462, 467, 493, 528, 540, 604, 620, 636, 657, 701, 721, 796, 844, 880, 892, 896, 977, 985, 1011, 1076, 1106, 1114, 1182, 1191, 1226, 1294, 1319, 1354, 1400, 1404, 1460, 1505, 1509, 1545, 1632, 1651, 1672, 2164, 3080, 3128, 3170, 3196, 3204, 3216, 3463, 3508, 3594, 3599
Zero-point energy: 452 kJ/mol
Entropy at 298.15 K (vibrations below 60 cm^-1 counted as 60): 417.3 J/(mol K)
Rotational constants (GHz): 1.641, 0.788, 0.565

COc1cc(O/C=N\C2CC2)c(C(N)=O)c(C(F)(F)F)c1OC, C14H15F3N2O4:

Vibrational wavenumbers, cm⁻¹: 17, 25, 35, 46, 61, 63, 68, 80, 106, 128, 133, 135, 153, 168, 176, 216, 233, 245, 263, 273, 288, 291, 302, 313, 330, 341, 368, 434, 470, 502, 521, 528, 541, 552, 564, 580, 648, 661, 687, 719, 732, 763, 771, 791, 812, 835, 847, 863, 876, 904, 924, 963, 973, 1032, 1050, 1070, 1073, 1092, 1108, 1132, 1133, 1181, 1182, 1189, 1193, 1194, 1205, 1205, 1219, 1234, 1236, 1247, 1302, 1308, 1372, 1375, 1396, 1422, 1454, 1463, 1478, 1494, 1503, 1507, 1508, 1515, 1517, 1534, 1626, 1635, 1648, 1736, 1772, 3028, 3047, 3100, 3127, 3153, 3157, 3164, 3167, 3167, 3171, 3220, 3245, 3257, 3599, 3740
Zero-point energy: 749 kJ/mol
Entropy at 298.15 K (vibrations below 60 cm^-1 counted as 60): 673.9 J/(mol K)
Rotational constants (GHz): 0.384, 0.165, 0.123